# Proton affinities (calculated, gas phase, 298.15 K, machine-learned potential, ±2 kJ/mol)

## C#Cc1coc(CN)n1

| ion formed | atom | proton affinity (kJ/mol) |
| --- | --- | --- |
| C#Cc1coc(CN)[nH+]1 | N | 923 |
| C#Cc1coc(C[NH3+])n1 | N | 901 |

## C#Cc1coc(CO)n1

| ion formed | atom | proton affinity (kJ/mol) |
| --- | --- | --- |
| C#Cc1coc(CO)[nH+]1 | N | 904 |

## C#Cc1cocn1

| ion formed | atom | proton affinity (kJ/mol) |
| --- | --- | --- |
| C#Cc1coc[nH+]1 | N | 872 |

## C#Cc1nc(C#N)co1

| ion formed | atom | proton affinity (kJ/mol) |
| --- | --- | --- |
| C#Cc1[nH+]c(C#N)co1 | N | 828 |
| C#Cc1nc(C#[NH+])co1 | N | 781 |

## C#Cc1nc(C)co1

| ion formed | atom | proton affinity (kJ/mol) |
| --- | --- | --- |
| C#Cc1[nH+]c(C)co1 | N | 901 |

## C#Cc1nc(C=C)co1

| ion formed | atom | proton affinity (kJ/mol) |
| --- | --- | --- |
| C#Cc1[nH+]c(C=C)co1 | N | 894 |